Calculated geometry (isolated molecules, Å, at the energy minimum)

25
C6H15N3S
H 2.1724 1.7136 -0.7486
H -2.2794 -0.4590 -1.7677
H 0.4416 -2.2947 -0.2525
H -0.1432 1.3345 1.1907
N -2.9926 -2.1620 -0.8460
N -1.0641 -0.8130 -0.1446
H 2.0382 0.4757 2.0022
C 1.3806 2.1063 -0.1067
H -0.8105 0.9726 -1.1563
H 2.2360 -0.4407 0.5066
C -1.8867 -1.3299 -1.2433
H 2.6072 3.5972 0.5763
H 0.7171 2.7039 -0.7440
H -2.6885 -3.0684 -0.5238
S 0.5683 -1.3757 1.9535
H -1.2760 -1.8992 -1.9598
H -3.5087 -1.7216 -0.0965
H 1.3031 3.3500 1.5099
N 2.0105 2.8783 0.9614
H -0.9631 -2.6862 0.7639
C 0.5843 0.9433 0.4734
C -0.2935 -1.8840 0.4592
H 0.5347 -0.1549 -1.3742
C -0.1878 0.2422 -0.6362
C 1.5001 -0.0282 1.2028

Structure: NC[C@@H]1CSCN(CN)C1